Electron affinities of radicals (computed, isolated molecules, 298.15 K, machine-learned potential, ±0.02 eV)

| radical | anion | electron affinity (eV) |
| --- | --- | --- |
| CO[C]1CC(C(C)C)OC1=O | CO[C-]1CC(C(C)C)OC1=O | 1.338 |
| COC1C[C](C)C(=O)O1 | COC1C[C-](C)C(=O)O1 | 1.626 |
| CO[C]1CC(C2CC2)OC1=O | CO[C-]1CC(C2CC2)OC1=O | 1.354 |
| COC1C[C](C=O)C(=O)O1 | COC1C[C-](C=O)C(=O)O1 | 2.976 |
| CO[C]1CC(C=O)OC1=O | CO[C-]1CC(C=O)OC1=O | 1.683 |
| COC1C[C](C=O)OC1=O | COC1C[C-](C=O)OC1=O | 2.015 |
| COC1C[C](CN)C(=O)O1 | COC1C[C-](CN)C(=O)O1 | 1.851 |
| COC1CC(C[NH])C(=O)O1 | COC1CC(C[NH-])C(=O)O1 | 1.325 |
| COC1C[C](CO)C(=O)O1 | COC1C[C-](CO)C(=O)O1 | 2.059 |
| COC1CC(C[O])C(=O)O1 | COC1CC(C[O-])C(=O)O1 | 2.490 |
| CO[C]1CC(CO)OC1=O | CO[C-]1CC(CO)OC1=O | 1.531 |
| COC1CC(C[O])OC1=O | COC1CC(C[O-])OC1=O | 2.653 |
| COC1C[C](F)C(=O)O1 | COC1C[C-](F)C(=O)O1 | 1.805 |
| CO[C]1CC(N(C)C)OC1=O | CO[C-]1CC(N(C)C)OC1=O | 1.358 |
| COC1C[C](N)C(=O)O1 | COC1C[C-](N)C(=O)O1 | 1.221 |
| COC1CC([NH])C(=O)O1 | COC1CC([NH-])C(=O)O1 | 1.533 |
| COC1C[C](O)C(=O)O1 | COC1C[C-](O)C(=O)O1 | 1.364 |
| COC1CC([O])C(=O)O1 | COC1CC([O-])C(=O)O1 | 2.684 |